Computed vibrations (isolated molecules, harmonic)

C=CO[C@H](/C=C/Oc1ccccc1)CF, C12H13FO2

Harmonic vibrations (cm^-1): 26, 44, 48, 74, 90, 139, 161, 168, 221, 230, 274, 294, 361, 390, 421, 459, 510, 513, 584, 621, 626, 666, 705, 712, 770, 827, 840, 844, 852, 890, 914, 964, 968, 983, 989, 1000, 1017, 1040, 1046, 1084, 1100, 1117, 1152, 1168, 1176, 1192, 1238, 1254, 1269, 1292, 1327, 1338, 1352, 1358, 1362, 1391, 1422, 1445, 1492, 1521, 1531, 1640, 1648, 1680, 1735, 3024, 3071, 3136, 3178, 3183, 3186, 3192, 3198, 3200, 3208, 3208, 3214, 3273
Zero-point energy: 141.3 kcal/mol
Entropy at 298.15 K (vibrations below 60 cm^-1 counted as 60): 503.4 J/(mol K)
Rotational constants (GHz): 1.175, 0.279, 0.235

C=CO[C@H](/C=C\Oc1ccccc1)OC, C12H14O3

Harmonic vibrations (cm^-1): 22, 35, 53, 85, 87, 117, 139, 178, 202, 218, 268, 285, 318, 407, 420, 475, 498, 522, 526, 579, 621, 631, 689, 704, 715, 769, 784, 840, 851, 854, 913, 956, 973, 982, 995, 997, 1001, 1016, 1031, 1043, 1049, 1098, 1147, 1171, 1178, 1184, 1188, 1228, 1239, 1258, 1285, 1324, 1354, 1355, 1364, 1392, 1453, 1458, 1480, 1492, 1497, 1522, 1530, 1641, 1648, 1678, 1730, 3019, 3026, 3100, 3155, 3174, 3177, 3186, 3193, 3203, 3203, 3208, 3214, 3215, 3275
Zero-point energy: 148.8 kcal/mol
Entropy at 298.15 K (vibrations below 60 cm^-1 counted as 60): 508.3 J/(mol K)
Rotational constants (GHz): 1.205, 0.285, 0.256

C=CO[C@H](/C=C\Oc1ccccc1)OC(C)=O, C13H14O4

Harmonic vibrations (cm^-1): 10, 26, 34, 40, 57, 68, 83, 103, 139, 148, 176, 222, 260, 294, 366, 402, 420, 453, 488, 498, 528, 562, 588, 615, 622, 646, 701, 705, 717, 769, 775, 840, 856, 861, 914, 933, 950, 955, 969, 982, 982, 1001, 1017, 1033, 1041, 1054, 1073, 1099, 1147, 1166, 1172, 1188, 1212, 1248, 1266, 1288, 1324, 1343, 1354, 1359, 1391, 1414, 1436, 1460, 1480, 1487, 1492, 1530, 1641, 1648, 1701, 1731, 1802, 3067, 3115, 3143, 3172, 3178, 3182, 3187, 3189, 3194, 3204, 3210, 3216, 3224, 3276
Zero-point energy: 154.3 kcal/mol
Entropy at 298.15 K (vibrations below 60 cm^-1 counted as 60): 560.9 J/(mol K)
Rotational constants (GHz): 0.837, 0.215, 0.192

C=CO[C@H](/C=C/Oc1ccccc1)c1cccs1, C15H14O2S

Harmonic vibrations (cm^-1): 21, 35, 37, 50, 71, 89, 108, 137, 192, 217, 228, 248, 269, 315, 366, 397, 421, 480, 505, 523, 558, 587, 597, 623, 654, 668, 704, 707, 713, 743, 767, 774, 820, 836, 839, 845, 870, 882, 911, 916, 961, 969, 982, 989, 999, 1013, 1017, 1045, 1051, 1068, 1100, 1101, 1164, 1174, 1192, 1217, 1234, 1249, 1269, 1288, 1325, 1336, 1341, 1354, 1361, 1364, 1405, 1446, 1481, 1492, 1531, 1579, 1640, 1648, 1678, 1733, 3004, 3178, 3181, 3185, 3192, 3193, 3201, 3203, 3207, 3208, 3214, 3224, 3253, 3276
Zero-point energy: 157.6 kcal/mol
Entropy at 298.15 K (vibrations below 60 cm^-1 counted as 60): 547.7 J/(mol K)
Rotational constants (GHz): 0.736, 0.199, 0.175

C=CO[C@H](/C=C\P(C)C)C(C)=O, C9H15O2P

Harmonic vibrations (cm^-1): 39, 46, 79, 85, 110, 126, 135, 168, 197, 200, 221, 224, 253, 280, 285, 351, 431, 490, 515, 572, 584, 634, 685, 712, 717, 728, 735, 828, 837, 852, 894, 926, 965, 974, 992, 994, 1009, 1030, 1047, 1099, 1217, 1232, 1258, 1293, 1314, 1326, 1331, 1357, 1384, 1395, 1451, 1467, 1468, 1470, 1477, 1481, 1486, 1653, 1678, 1774, 3025, 3028, 3049, 3058, 3112, 3114, 3114, 3122, 3128, 3142, 3157, 3167, 3176, 3209, 3271
Zero-point energy: 139.3 kcal/mol
Entropy at 298.15 K (vibrations below 60 cm^-1 counted as 60): 511.5 J/(mol K)
Rotational constants (GHz): 1.369, 0.460, 0.420

C=CO[C@H](/C=C/P(C)C)C1CC1, C10H17OP

Harmonic vibrations (cm^-1): 24, 55, 65, 83, 98, 117, 155, 187, 196, 207, 231, 249, 274, 288, 311, 347, 417, 464, 588, 639, 692, 708, 722, 773, 791, 810, 831, 833, 837, 887, 899, 912, 936, 946, 968, 986, 990, 1000, 1021, 1054, 1077, 1099, 1136, 1200, 1206, 1221, 1228, 1243, 1303, 1314, 1318, 1330, 1355, 1368, 1430, 1448, 1466, 1467, 1476, 1476, 1482, 1520, 1673, 1682, 2994, 3024, 3026, 3112, 3112, 3120, 3128, 3129, 3143, 3144, 3150, 3175, 3177, 3201, 3232, 3245, 3272
Zero-point energy: 155.1 kcal/mol
Entropy at 298.15 K (vibrations below 60 cm^-1 counted as 60): 509.9 J/(mol K)
Rotational constants (GHz): 1.160, 0.431, 0.351